A relaxed molecule: calculated positions (Å); atoms in the order of the SMILES, hydrogens last

COC/N=C\C=C/S

Bonds of each atom but hydrogen, with their lengths:
C1: O2 1.414, H9 1.084, H10 1.090, H11 1.095
O2: C1 1.414, C3 1.395
C3: O2 1.395, N4 1.448, H12 1.091, H13 1.100
N4: C3 1.448, C5 1.277
C5: N4 1.277, C6 1.458, H14 1.089
C6: C5 1.458, C7 1.344, H15 1.081
C7: C6 1.344, S8 1.750, H16 1.080
S8: C7 1.750, H17 1.335

Double bonds: N4=C5, C6=C7

Positions:
C1 2.352 2.156 -0.859
O2 1.460 2.274 0.232
C3 0.774 1.085 0.482
N4 -0.108 0.747 -0.616
C5 -0.893 -0.252 -0.485
C6 -1.018 -1.134 0.669
C7 -1.848 -2.191 0.707
S8 -2.894 -2.679 -0.609
H9 2.858 3.110 -0.957
H10 1.816 1.924 -1.779
H11 3.091 1.371 -0.668
H12 0.211 1.258 1.400
H13 1.489 0.265 0.643
H14 -1.539 -0.469 -1.334
H15 -0.416 -0.944 1.546
H16 -1.896 -2.810 1.591
H17 -3.438 -3.714 0.035